Computed effects of one substituent (isolated molecules, 298.15 K, ±0.02 eV)

**Bond dissociation enthalpy**

substituent: molecule | product | bond dissociation enthalpy (eV)
4-fluorophenyl: CC(=O)C(=O)Cc1ccc(F)cc1 | CC(=O)[C]=O + [CH2]c1ccc(F)cc1 | 3.120
cyano: CC(=O)C(=O)CC#N | CC(=O)[C]=O + [CH2]C#N | 3.195
formyl: CC(=O)C(=O)CC=O | CC(=O)[C]=O + [CH2]C=O | 3.288
methylthio: CSCC(=O)C(C)=O | [CH2]SC + CC(=O)[C]=O | 3.330
acetamido: CC(=O)NCC(=O)C(C)=O | [CH2]NC(C)=O + CC(=O)[C]=O | 3.363
methoxy: COCC(=O)C(C)=O | [CH2]OC + CC(=O)[C]=O | 3.373
carboxy: CC(=O)C(=O)CC(=O)O | CC(=O)[C]=O + [CH2]C(=O)O | 3.418
bromo: CC(=O)C(=O)CBr | CC(=O)[C]=O + [CH2]Br | 3.495
fluoro: CC(=O)C(=O)CF | CC(=O)[C]=O + [CH2]F | 3.528
dihydroxyboryl: CC(=O)C(=O)CB(O)O | CC(=O)[C]=O + [CH2]B(O)O | 3.645
2-hydroxyethyl: CC(=O)C(=O)CCCO | CC(=O)[C]=O + [CH2]CCO | 3.711
trimethylsilyl: CC(=O)C(=O)C[Si](C)(C)C | CC(=O)[C]=O + [CH2][Si](C)(C)C | 3.730

ethyl: CCCC(N)CC(C)=O | CCCC([NH])CC(C)=O + [H] | 4.374
methyl: CCC(N)CC(C)=O | CCC([NH])CC(C)=O + [H] | 4.375
formyl: CC(=O)CC(N)CC=O | CC(=O)CC([NH])CC=O + [H] | 4.375
isopropyl: CC(=O)CC(N)CC(C)C | CC(=O)CC([NH])CC(C)C + [H] | 4.378
methoxycarbonyl: COC(=O)CC(N)CC(C)=O | COC(=O)CC([NH])CC(C)=O + [H] | 4.379
mercapto: CC(=O)CC(N)CS | CC(=O)CC([NH])CS + [H] | 4.385
cyclopropyl: CC(=O)CC(N)CC1CC1 | CC(=O)CC([NH])CC1CC1 + [H] | 4.400
H: CC(=O)CC(C)N | CC(=O)CC(C)[NH] + [H] | 4.404
dimethylamino: CC(=O)CC(N)CN(C)C | CC(=O)CC([NH])CN(C)C + [H] | 4.410
hydroxymethyl: CC(=O)CC(N)CCO | CC(=O)CC([NH])CCO + [H] | 4.411
methylthio: CSCC(N)CC(C)=O | CSCC([NH])CC(C)=O + [H] | 4.415
fluoro: CC(=O)CC(N)CF | CC(=O)CC([NH])CF + [H] | 4.453

**Deprotonation enthalpy**

substituent: molecule | product | deprotonation enthalpy (eV)
2-hydroxyethyl: OCCC(O)CC1CCC1 | [O-]C(CCO)CC1CCC1 | 15.456
4-methoxyphenyl: COc1ccc(C(O)CC2CCC2)cc1 | COc1ccc(C([O-])CC2CCC2)cc1 | 15.908
trimethylsilyl: C[Si](C)(C)C(O)CC1CCC1 | C[Si](C)(C)C([O-])CC1CCC1 | 15.979
amino: NC(O)CC1CCC1 | NC([O-])CC1CCC1 | 15.986
allyl: C=CCC(O)CC1CCC1 | C=CCC([O-])CC1CCC1 | 15.997
tert-butyl: CC(C)(C)C(O)CC1CCC1 | CC(C)(C)C([O-])CC1CCC1 | 16.020
H: OCCC1CCC1 ((2-hydroxyethyl)cyclobutane) | [O-]CCC1CCC1 | 16.288